# Computed conformers (isolated molecules, atoms numbered as in the SMILES, hydrogens last, machine-learned potential, ±0.4 kJ/mol)

## CCC[C@H](C/C=N/[C@H]1CCC[C@H]2C[C@@H]21)c1cccc2onnc12

conformer,shape,ΔE (kJ/mol)
1,C1-C2-C3-C4 178°; C2-C3-C4-C5 -176°; C3-C4-C5-C6 173°; C4-C5-C6-N7 -9°; C6-N7-C8-C9 130°,0.0
2,C1-C2-C3-C4 65°; C2-C3-C4-C5 -173°; C3-C4-C5-C6 75°; C4-C5-C6-N7 8°; C6-N7-C8-C9 121°,2.8
3,C1-C2-C3-C4 178°; C2-C3-C4-C5 -177°; C3-C4-C5-C6 -180°; C4-C5-C6-N7 -76°; C6-N7-C8-C9 131°,3.5
4,C1-C2-C3-C4 60°; C2-C3-C4-C5 179°; C3-C4-C5-C6 177°; C4-C5-C6-N7 -96°; C6-N7-C8-C9 128°,4.5
5,C1-C2-C3-C4 -70°; C2-C3-C4-C5 -67°; C3-C4-C5-C6 94°; C4-C5-C6-N7 12°; C6-N7-C8-C9 120°,9.0

## CCC[C@H](C/C=N/[C@@H]1CCC[C@H]2C[C@@H]21)c1cccc2onnc12

conformer,shape,ΔE (kJ/mol)
1,C1-C2-C3-C4 178°; C2-C3-C4-C5 -175°; C3-C4-C5-C6 172°; C4-C5-C6-N7 111°; C6-N7-C8-C9 -118°,0.0
2,C1-C2-C3-C4 59°; C2-C3-C4-C5 -179°; C3-C4-C5-C6 173°; C4-C5-C6-N7 111°; C6-N7-C8-C9 -119°,0.7
3,C1-C2-C3-C4 61°; C2-C3-C4-C5 179°; C3-C4-C5-C6 173°; C4-C5-C6-N7 -7°; C6-N7-C8-C9 -106°,1.3
4,C1-C2-C3-C4 61°; C2-C3-C4-C5 178°; C3-C4-C5-C6 175°; C4-C5-C6-N7 109°; C6-N7-C8-C9 -121°,3.0
5,C1-C2-C3-C4 -174°; C2-C3-C4-C5 -66°; C3-C4-C5-C6 177°; C4-C5-C6-N7 -7°; C6-N7-C8-C9 -105°,3.9

## CCC[C@H](CCN)CO[C@@]1(C#Cc2cnsc2)NCC[C@H]1OC

conformer,shape,ΔE (kJ/mol)
1,C1-C2-C3-C4 -174°; C2-C3-C4-C5 -60°; C3-C4-C5-C6 -175°; C4-C5-C6-N7 180°; C5-C6-N7-H36 64°,0.0
2,C1-C2-C3-C4 -173°; C2-C3-C4-C5 -62°; C3-C4-C5-C6 -177°; C4-C5-C6-N7 -61°; C5-C6-N7-H36 76°; hydrogen bond N7-H···O22 2.23 Å,11.3
3,C1-C2-C3-C4 -60°; C2-C3-C4-C5 -57°; C3-C4-C5-C6 -50°; C4-C5-C6-N7 -178°; C5-C6-N7-H36 -58°,13.6
4,C1-C2-C3-C4 177°; C2-C3-C4-C5 -99°; C3-C4-C5-C6 59°; C4-C5-C6-N7 175°; C5-C6-N7-H36 61°,18.3
5,C1-C2-C3-C4 175°; C2-C3-C4-C5 179°; C3-C4-C5-C6 177°; C4-C5-C6-N7 -174°; C5-C6-N7-H36 63°,21.1